# Electron affinities of radicals (calculated, isolated molecules, 298.15 K, machine-learned potential, ±0.5 kcal/mol)

{"radical": "CC(C)(C)C1=CC(Cl)=C[N]1", "anion": "CC(C)(C)c1cc(Cl)c[n-]1", "electron_affinity_kcal_per_mol": 56.4}